Tautomeric equilibria, computed (gas phase, 298.15 K, from a machine-learned potential, ±0.3 kcal/mol)

| tautomer A | tautomer B | ΔH (A to B) (kcal/mol) | ΔG (A to B) (kcal/mol) | B at equilibrium (%) |
| --- | --- | --- | --- | --- |
| C=CCC(=O)NC | C=CCC(O)=NC | 13.0 | 13.9 | <1 |
| C=CCC(=O)NC | C=CC=C(O)NC | 18.2 | 19.2 | <1 |
| O=CCC(O)CS | OC=CC(O)CS | 7.2 | 7.3 | <1 |